Isomers (computed, gas phase, 298.15 K):

C7H9FO (±0.8 kJ/mol):

isomer: ΔH relative to the lowest isomer listed (kJ/mol)
C=C(/C=C/F)CC(C)=O: 0.0
C=C(/C=C\F)CC(C)=O: 3.2

C7H12N2O (±0.8 kJ/mol):

C=C(/C=C/C(N)=O)N(C)C: 0.0
C=C(/C=C\C(N)=O)N(C)C: 11.6

C16H28O (±1.1 kJ/mol):

C1CCCC(CO[C@H]2CC[C@H]3CCC[C@H]32)CC1: 0.0
C1CCCC(CO[C@H]2CC[C@@H]3CCC[C@@H]32)CC1: 0.2
C1CCCC(CO[C@H]2CC[C@H]3CCC[C@@H]32)CC1: 35.5
C1CCCC(CO[C@H]2CC[C@@H]3CCC[C@H]32)CC1: 36.1

C10H18ClN3O2S (±1.1 kJ/mol):

C[C@]1(O)[C@H](C(=O)N[C@H]2CCSCN2)C[C@]1(N)Cl: 0.0
C[C@]1(O)[C@H](C(=O)N[C@@H]2CCSCN2)C[C@@]1(N)Cl: 0.9
C[C@]1(O)[C@H](C(=O)N[C@H]2CCSCN2)C[C@@]1(N)Cl: 2.0

C4H7NOS (±0.7 kJ/mol):

S[C@H]1C[N@]1[C@H]1CO1: 0.0
S[C@H]1C[N@]1[C@@H]1CO1: 0.3
S[C@H]1C[N@@]1[C@H]1CO1: 2.5
S[C@H]1C[N@@]1[C@@H]1CO1: 8.9

C6H11N3O (±1.9 kJ/mol):

CC[C@H](O)Cc1ncn[nH]1: 0.0
CC(C)(C)n1cnnc1O: 25.1
CCN(C)c1nnc(C)o1: 71.4
COC[C@H](C)c1cn[nH]n1: 125.0